**Computed proton affinities (gas phase, 298.15 K, from a machine-learned potential, ±0.5 kcal/mol)**

COC(=O)C(N)OC(C)=O

ion formed: atom; proton affinity (kcal/mol)
COC(=O)C([NH3+])OC(C)=O: N; 215.1
COC(=O)C(N)OC(C)=[OH+]: O; 208.3
COC(=[OH+])C(N)OC(C)=O: O; 207.5

COC(=O)C(N)S

COC(=O)C([NH3+])S: N; 212.6
COC(=[OH+])C(N)S: O; 203.0

COC(=O)C(N)[N+](=O)[O-]

COC(=O)C([NH3+])[N+](=O)[O-]: N; 199.9
COC(=[OH+])C(N)[N+](=O)[O-]: O; 191.7

COC(=O)COC(=O)C(N)C#N

COC(=O)COC(=O)C([NH3+])C#N: N; 208.5
COC(=O)COC(=[OH+])C(N)C#N: O; 197.8
COC(=[OH+])COC(=O)C(N)C#N: O; 197.7
COC(=O)COC(=O)C(N)C#[NH+]: N; 194.4
C[OH+]C(=O)COC(=O)C(N)C#N: O; 182.0

COC(=O)COC(=O)C(N)C(=O)O

COC(=O)COC(=O)C([NH3+])C(=O)O: N; 222.4
COC(=O)COC(=O)C(N)C(O)=[OH+]: O; 214.7
COC(=[OH+])COC(=O)C(N)C(=O)O: O; 214.4

COC(=O)COC(=O)C(N)C(C)(C)C

COC(=O)COC(=O)C([NH3+])C(C)(C)C: N; 226.4